Geometry, computed (isolated molecules, Å, at the energy minimum)

23
C11H7ClN2O2
C 1.49 -1.81 0.94
Cl 0.91 -0.20 -3.03
C -0.72 2.22 -0.32
O 1.68 -3.93 2.62
H -1.72 -2.21 1.99
C 1.32 -0.71 0.12
C 0.23 1.17 -2.23
C -0.90 3.35 -1.10
H 2.45 -2.27 1.08
C -0.48 3.32 -2.42
C -0.88 -1.78 1.46
C -0.13 1.08 -0.88
C -1.04 -0.67 0.64
H -0.60 4.18 -3.06
C 0.38 -2.33 1.60
N 0.55 -3.49 2.47
N 0.07 2.24 -2.98
C 0.06 -0.13 -0.04
O -0.45 -3.96 3.00
H -2.01 -0.23 0.51
H -1.02 2.20 0.72
H -1.35 4.25 -0.68
H 2.17 -0.30 -0.41
SMILES: O=[N+]([O-])c1ccc(-c2cccnc2Cl)cc1

16
C4H7FN4
C 0.31 1.41 1.54
H -0.05 0.06 -2.13
H 0.36 -2.03 0.98
F -0.76 1.43 2.29
C -0.53 -0.36 -0.08
H -1.66 -0.64 -1.88
H -1.40 -0.32 0.58
H -1.36 1.05 -1.49
N 1.38 2.14 1.70
C -0.93 0.06 -1.48
N 1.62 0.85 -0.06
C 0.09 -1.75 -0.04
H -0.63 -2.48 -0.42
H 0.98 -1.78 -0.66
N 0.41 0.61 0.48
N 2.18 1.75 0.67
SMILES: CC(C)n1nnnc1F

17
C4H8O4S
C 0.15 0.47 0.54
H -2.35 -0.06 1.66
H 2.51 -0.92 -1.55
S -0.96 -0.88 -0.07
O 0.50 0.19 1.85
H 2.03 1.30 0.04
O 2.21 -1.49 0.36
C 2.08 -0.72 -0.56
H -2.66 0.78 0.10
O -1.01 -0.73 -1.56
H 0.24 0.57 -1.99
H -3.28 -0.88 0.37
C 1.34 0.60 -0.43
O 0.97 1.13 -1.67
C -2.47 -0.18 0.58
H -0.41 1.40 0.51
H 1.12 -0.56 1.82
SMILES: C[S@@](=O)[C@@H](O)[C@H](O)C=O